## Computed reaction energies (gas phase, 298.15 K, ±0.03 eV)

reaction: type; heat of reaction (eV); ΔG (eV); log10 K
ClCSc1c(Cl)cccc1Cl + hydrogen chloride (Cl) ⇌ CSc1c(Cl)cccc1Cl + chlorine (ClCl): reverse of the chlorination of a saturated carbon; 1.167; 1.122; -19.0
CSc1c(Cl)ccc([N+](=O)[O-])c1Cl + water (O) ⇌ CSc1c(Cl)cccc1Cl + nitric acid (O[N+](=O)[O-]): reverse of the nitration of the aromatic ring with nitric acid; 0.951; 0.895; -15.1
CSc1c(Cl)cc(Cl)cc1Cl + hydrogen chloride (Cl) ⇌ CSc1c(Cl)cccc1Cl + chlorine (ClCl): reverse of the chlorination of the aromatic ring; 1.217; 1.197; -20.2
CS(=O)c1c(Cl)cccc1Cl + water (O) ⇌ CSc1c(Cl)cccc1Cl + hydrogen peroxide (OO): reverse of the oxidation of the sulfur atom with hydrogen peroxide; 2.025; 1.955; -33.0